**Geometry, computed (isolated molecules, Å, at the energy minimum)**

C=C(OC(F)(F)F)[C@H]1CCC[C@@]2(C)NCC[C@@H]12, C12H18F3NO:

Rotational constants (GHz): 0.860, 0.276, 0.255

35
C12H18F3NO
C -1.878 1.158 -2.189
C -1.766 0.352 -1.139
O -2.782 0.107 -0.210
C -3.954 0.763 -0.276
F -3.813 2.085 -0.180
F -4.624 0.515 -1.403
F -4.693 0.351 0.739
C -0.563 -0.441 -0.726
C 0.537 -0.462 -1.782
C 1.710 -1.313 -1.310
C 2.264 -0.770 0.003
C 1.211 -0.699 1.121
C 0.907 -2.082 1.672
N 1.619 0.183 2.219
C 1.494 1.567 1.744
C 0.342 1.521 0.721
C -0.049 0.037 0.641
H -1.027 1.271 -2.840
H -2.773 1.706 -2.426
H -0.912 -1.472 -0.592
H 0.135 -0.845 -2.721
H 0.892 0.553 -1.976
H 1.387 -2.350 -1.188
H 2.492 -1.316 -2.070
H 2.653 0.235 -0.181
H 3.105 -1.376 0.349
H 0.551 -2.757 0.894
H 0.148 -2.011 2.450
H 1.805 -2.523 2.108
H 2.557 -0.027 2.535
H 2.408 1.937 1.266
H 1.275 2.226 2.583
H 0.672 1.896 -0.248
H -0.503 2.134 1.027
H -0.824 -0.154 1.384

C=C(OC(F)(F)F)c1c(C)c(NCc2nn[nH]n2)cc2ncsc12, C13H11F3N6OS:

Rotational constants (GHz): 0.312, 0.140, 0.114

35
C13H11F3N6OS
C -0.768 -3.844 0.180
C -0.346 -2.727 -0.405
O 0.233 -2.640 -1.671
C 0.534 -3.760 -2.360
F 1.374 -4.557 -1.698
F 1.117 -3.384 -3.482
F -0.542 -4.481 -2.668
C -0.465 -1.375 0.182
C 0.651 -0.579 0.412
C 2.042 -1.087 0.162
C 0.485 0.738 0.923
N 1.640 1.488 1.169
C 1.530 2.921 1.340
C 0.985 3.621 0.135
N 1.488 3.434 -1.109
N 0.770 4.174 -1.912
N -0.118 4.771 -1.142
N -0.037 4.464 0.142
C -0.778 1.235 1.212
C -1.893 0.419 1.007
N -3.202 0.806 1.248
C -4.003 -0.158 0.929
S -3.288 -1.616 0.314
C -1.735 -0.873 0.495
H -0.711 -4.817 -0.277
H -1.190 -3.763 1.169
H 2.487 -0.617 -0.718
H 2.053 -2.161 0.001
H 2.681 -0.871 1.019
H 2.396 1.246 0.549
H 0.904 3.154 2.200
H 2.528 3.300 1.554
H -0.813 5.396 -1.513
H -0.936 2.236 1.582
H -5.075 -0.093 1.033

C=C(OC(F)(F)F)c1cc(/C=N/O)c[nH]1, C8H7F3N2O2:

Rotational constants (GHz): 2.028, 0.217, 0.203

22
C8H7F3N2O2
C -0.065 -2.629 -0.250
C -0.790 -1.512 -0.273
O -2.166 -1.443 -0.502
C -2.888 -2.566 -0.698
F -4.143 -2.192 -0.873
F -2.499 -3.243 -1.774
F -2.839 -3.395 0.340
C -0.281 -0.165 -0.068
C 0.992 0.295 0.181
C 0.912 1.708 0.301
C 1.989 2.640 0.564
N 3.186 2.219 0.719
O 4.050 3.297 0.962
C -0.411 2.060 0.119
N -1.121 0.921 -0.103
H -0.481 -3.608 -0.408
H 0.992 -2.542 -0.060
H 1.885 -0.297 0.270
H 1.772 3.704 0.630
H 4.900 2.863 1.057
H -0.886 3.025 0.133
H -2.108 0.860 -0.268

C=C(OC)C(C)(C)c1ccc([Si](C)(C)C)c(P(C)C)c1C(F)F, C18H29F2OPSi:

Rotational constants (GHz): 0.344, 0.161, 0.136

52
C18H29F2OPSi
C 1.337 2.037 -3.989
C 0.547 1.193 -3.316
O 0.635 -0.158 -3.361
C 1.688 -0.703 -4.134
C -0.629 1.596 -2.440
C -0.615 3.083 -2.064
C -1.869 1.379 -3.329
C -0.689 0.744 -1.154
C -1.886 0.112 -0.831
C -2.016 -0.651 0.316
C -0.957 -0.837 1.209
Si -1.286 -2.034 2.655
C -1.190 -1.252 4.355
C -0.257 -3.589 2.530
C -3.072 -2.594 2.484
C 0.264 -0.175 0.928
P 1.447 -0.461 2.326
C 3.199 -0.412 1.797
C 1.314 1.123 3.247
C 0.385 0.602 -0.248
C 1.683 1.268 -0.598
F 2.154 2.036 0.430
F 2.648 0.342 -0.878
H 2.127 1.697 -4.638
H 1.199 3.100 -3.884
H 1.614 -1.779 -4.024
H 1.582 -0.429 -5.185
H 2.654 -0.359 -3.761
H -0.681 3.706 -2.956
H 0.270 3.378 -1.503
H -1.485 3.292 -1.443
H -2.775 1.732 -2.839
H -1.735 1.955 -4.243
H -1.989 0.331 -3.596
H -2.737 0.189 -1.488
H -2.968 -1.127 0.501
H -0.167 -1.123 4.702
H -1.718 -1.891 5.067
H -1.682 -0.278 4.364
H 0.799 -3.401 2.707
H -0.609 -4.317 3.265
H -0.369 -4.038 1.541
H -3.261 -3.118 1.545
H -3.783 -1.770 2.565
H -3.288 -3.292 3.295
H 3.547 0.550 1.435
H 3.381 -1.173 1.041
H 3.765 -0.685 2.689
H 1.628 1.981 2.658
H 0.284 1.260 3.571
H 1.939 1.046 4.137
H 1.622 1.913 -1.461